## Bond lengths and angles (calculated, isolated molecules, atoms numbered as in the SMILES, hydrogens last)

### CC(C)/C=C/C(=O)C[SiH3]

| bond | length (Å) |
| --- | --- |
| C1-C2 | 1.528 |
| C2-C3 | 1.528 |
| C2-C4 | 1.496 |
| C4=C5 | 1.337 |
| C5-C6 | 1.479 |
| C6=O7 | 1.218 |
| C6-C8 | 1.506 |
| C8-Si9 | 1.883 |

| angle | value (degrees) |
| --- | --- |
| C1-C2-C3 | 110.6 |
| C1-C2-C4 | 110.0 |
| C3-C2-C4 | 110.1 |
| C2-C4-C5 | 124.9 |
| C4-C5-C6 | 125.3 |
| C5-C6-O7 | 119.5 |
| C5-C6-C8 | 119.9 |
| O7-C6-C8 | 120.6 |
| C6-C8-Si9 | 112.2 |

### CC(C)/C=C\C(=O)C[SiH3]

| bond | length (Å) |
| --- | --- |
| C1-C2 | 1.525 |
| C2-C3 | 1.530 |
| C2-C4 | 1.498 |
| C4=C5 | 1.342 |
| C5-C6 | 1.483 |
| C6=O7 | 1.218 |
| C6-C8 | 1.504 |
| C8-Si9 | 1.884 |

| angle | value (degrees) |
| --- | --- |
| C1-C2-C3 | 110.9 |
| C1-C2-C4 | 110.0 |
| C3-C2-C4 | 109.4 |
| C2-C4-C5 | 128.1 |
| C4-C5-C6 | 125.2 |
| C5-C6-O7 | 122.9 |
| C5-C6-C8 | 115.9 |
| O7-C6-C8 | 121.1 |
| C6-C8-Si9 | 111.4 |

### [SiH3]Cc1ccncc1

| bond | length (Å) |
| --- | --- |
| Si1-C2 | 1.881 |
| C2-C3 | 1.497 |
| C3:C4 | 1.393 |
| C4:C5 | 1.389 |
| C5:N6 | 1.335 |
| N6:C7 | 1.335 |
| C7:C8 | 1.388 |
| C8:C3 | 1.393 |

| angle | value (degrees) |
| --- | --- |
| Si1-C2-C3 | 111.0 |
| C2-C3-C4 | 121.6 |
| C2-C3-C8 | 121.6 |
| C4-C3-C8 | 116.8 |
| C3-C4-C5 | 119.4 |
| C4-C5-N6 | 124.0 |
| C5-N6-C7 | 116.3 |
| N6-C7-C8 | 124.0 |
| C7-C8-C3 | 119.5 |